Computed forces (±0.009 eV/Å), one bond to hydrogen stretched or pressed. Atoms in the order of the SMILES, hydrogens last

molecule,bond,relaxed length (Å),length (Å),"force on H, away from its neighbour (eV/Å)",energy above the relaxed shape (eV)
C/N=C(/CN(C)C)C(C)(C)C,C11–H30,1.09,1.20,-2.62,0.16